Effects of one substituent, calculated (gas phase, 298.15 K, machine-learned potential, ±0.5 kcal/mol)

Bond dissociation enthalpy

substituent: molecule, product, bond dissociation enthalpy (kcal/mol)
vinyl: C=Cc1cc(C(N)=O)on1, C=Cc1[c]c(C(N)=O)on1 + [H], 122.3
ethynyl: C#Cc1cc(C(N)=O)on1, C#Cc1[c]c(C(N)=O)on1 + [H], 123.5
methoxy: COc1cc(C(N)=O)on1, COc1[c]c(C(N)=O)on1 + [H], 123.6
hydroxy: NC(=O)c1cc(O)no1, NC(=O)c1[c]c(O)no1 + [H], 123.8
bromo: NC(=O)c1cc(Br)no1, NC(=O)c1[c]c(Br)no1 + [H], 123.9

Hydrolysis of the C(=O)-N bond with O

substituent: molecule, product, reaction enthalpy (kcal/mol)
trifluoromethyl: C#CCCC(=O)NCC(F)(F)F, C#CCCC(=O)O + NCC(F)(F)F, 3.5
amino: C#CCCC(=O)NCN, C#CCCC(=O)O + NCN, 6.1
4-(trifluoromethyl)phenyl: C#CCCC(=O)NCc1ccc(C(F)(F)F)cc1, C#CCCC(=O)O + NCc1ccc(C(F)(F)F)cc1, 7.1
isopropyl: C#CCCC(=O)NCC(C)C, C#CCCC(=O)O + CC(C)CN, 7.5
dihydroxyboryl: C#CCCC(=O)NCB(O)O, C#CCCC(=O)O + NCB(O)O, 8.2

Imine formation with methylamine with CN

substituent: molecule, product, reaction enthalpy (kcal/mol)
ethynyl: C#CCC(=O)CN, C#CCC(CN)=NC + O, -0.4
dimethylamino: CN(C)CC(=O)CN, CN=C(CN)CN(C)C + O, 0.0
isopropyl: CC(C)CC(=O)CN, CN=C(CN)CC(C)C + O, 1.0
hydroxymethyl: NCC(=O)CCO, CN=C(CN)CCO + O, 2.7
tert-butyl: CC(C)(C)CC(=O)CN, CN=C(CN)CC(C)(C)C + O, 3.4